**Conformers, calculated (gas phase, atoms numbered as in the SMILES, hydrogens last, ±0.1 kcal/mol)**

**O=C(O)[C@@H]1C=C[C@H](C(F)F)C=C1**

conformer: shape | relative energy (kcal/mol)
1: O1-C2-O3-H13 -1°; O1-C2-C4-C5 116°; C6-C7-C8-F9 176° | 0.00
2: O1-C2-O3-H13 1°; O1-C2-C4-C5 -3°; C6-C7-C8-F9 174° | 1.45
3: O1-C2-O3-H13 179°; O1-C2-C4-C5 -110°; C6-C7-C8-F9 175° | 2.26
4: O1-C2-O3-H13 -178°; O1-C2-C4-C5 -84°; C6-C7-C8-F9 178° | 3.62
5: O1-C2-O3-H13 -178°; O1-C2-C4-C5 15°; C6-C7-C8-F9 178° | 5.70

**O=C(O)[C@@H]1C=C[C@@H](C(F)F)C=C1**

1: O1-C2-O3-H13 -1°; O1-C2-C4-C5 123°; C6-C7-C8-F9 -59° | 0.00
2: O1-C2-O3-H13 1°; O1-C2-C4-C5 4°; C6-C7-C8-F9 -175° | 1.01
3: O1-C2-O3-H13 180°; O1-C2-C4-C5 -118°; C6-C7-C8-F9 -59° | 3.61
4: O1-C2-O3-H13 179°; O1-C2-C4-C5 -147°; C6-C7-C8-F9 -61° | 4.33
5: O1-C2-O3-H13 -178°; O1-C2-C4-C5 10°; C6-C7-C8-F9 -175° | 6.56

**O=C(O)[C@@H]1C=C[C@H](C2CCC2)C=C1**

1: O1-C2-O3-H14 -1°; O1-C2-C4-C5 118°; C6-C7-C8-C9 65° | 0.00
2: O1-C2-O3-H14 -1°; O1-C2-C4-C5 113°; C6-C7-C8-C9 -67° | 0.30
3: O1-C2-O3-H14 -1°; O1-C2-C4-C5 114°; C6-C7-C8-C9 -58° | 0.60
4: O1-C2-O3-H14 1°; O1-C2-C4-C5 14°; C6-C7-C8-C9 -174° | 0.97
5: O1-C2-O3-H14 -1°; O1-C2-C4-C5 119°; C6-C7-C8-C9 167° | 1.33

**O=C(O)[C@@H]1C=C[C@@H](C2CCC2)C=C1**

1: O1-C2-O3-H14 -1°; O1-C2-C4-C5 127°; C6-C7-C8-C9 -170° | 0.00
2: O1-C2-O3-H14 -1°; O1-C2-C4-C5 123°; C6-C7-C8-C9 176° | 0.69
3: O1-C2-O3-H14 1°; O1-C2-C4-C5 5°; C6-C7-C8-C9 69° | 0.71
4: O1-C2-O3-H14 1°; O1-C2-C4-C5 4°; C6-C7-C8-C9 51° | 1.23
5: O1-C2-O3-H14 1°; O1-C2-C4-C5 5°; C6-C7-C8-C9 73° | 1.27